**Computed conformers (gas phase, atoms numbered as in the SMILES, hydrogens last, from a machine-learned potential, ±0.4 kJ/mol)**

COC(=O)[C@@H]1N[C@@](/C=N/O)(NC(C)=O)C[C@@H]1[C@@H](O)n1cccn1:

conformer,shape,energy above the lowest (kJ/mol)
1,C1-O2-C3-O4 8°; O2-C3-C5-N6 -157°; N6-C7-C8-N9 116°; C8-N9-O10-H30 -178°; N6-C7-N11-C12 74°; hydrogen bond O18-H···N23 2.19 Å,0.0
2,C1-O2-C3-O4 0°; O2-C3-C5-N6 -105°; N6-C7-C8-N9 126°; C8-N9-O10-H30 -180°; N6-C7-N11-C12 65°,4.7
3,C1-O2-C3-O4 -1°; O2-C3-C5-N6 -100°; N6-C7-C8-N9 137°; C8-N9-O10-H30 177°; N6-C7-N11-C12 -56°; hydrogen bond N6-H···O14 2.08 Å,6.8
4,C1-O2-C3-O4 -8°; O2-C3-C5-N6 -29°; N6-C7-C8-N9 126°; C8-N9-O10-H30 180°; N6-C7-N11-C12 69°; hydrogen bond O18-H···O4 1.77 Å,8.8
5,C1-O2-C3-O4 2°; O2-C3-C5-N6 69°; N6-C7-C8-N9 127°; C8-N9-O10-H30 180°; N6-C7-N11-C12 65°,16.1

COC(=O)[C@@H]1N[C@@](/C=N/O)(NC(C)=O)C[C@@H]1[C@H](O)n1cccn1:

conformer,shape,energy above the lowest (kJ/mol)
1,C1-O2-C3-O4 0°; O2-C3-C5-N6 -71°; N6-C7-C8-N9 -7°; C8-N9-O10-H30 180°; N6-C7-N11-C12 178°; hydrogen bond O18-H···O4 1.78 Å,0.0
2,C1-O2-C3-O4 9°; O2-C3-C5-N6 -154°; N6-C7-C8-N9 117°; C8-N9-O10-H30 -179°; N6-C7-N11-C12 66°; hydrogen bond O18-H···N23 2.03 Å,4.4
3,C1-O2-C3-O4 7°; O2-C3-C5-N6 -167°; N6-C7-C8-N9 125°; C8-N9-O10-H30 180°; N6-C7-N11-C12 62°,7.5
4,C1-O2-C3-O4 -6°; O2-C3-C5-N6 27°; N6-C7-C8-N9 140°; C8-N9-O10-H30 177°; N6-C7-N11-C12 -58°; hydrogen bond N6-H···O14 2.14 Å,11.7
5,C1-O2-C3-O4 2°; O2-C3-C5-N6 30°; N6-C7-C8-N9 135°; C8-N9-O10-H30 177°; N6-C7-N11-C12 -54°; hydrogen bond N6-H···O14 2.07 Å,17.1

COC(=O)[C@@H]1N[C@@](/C=N\O)(NC(C)=O)C[C@@H]1[C@@H](O)n1cccn1:

conformer,shape,energy above the lowest (kJ/mol)
1,C1-O2-C3-O4 1°; O2-C3-C5-N6 -163°; N6-C7-C8-N9 -174°; C8-N9-O10-H30 178°; N6-C7-N11-C12 -60°; hydrogen bond N6-H···O14 2.18 Å,0.0
2,C1-O2-C3-O4 -4°; O2-C3-C5-N6 -7°; N6-C7-C8-N9 -177°; C8-N9-O10-H30 178°; N6-C7-N11-C12 -59°; hydrogen bond N6-H···O14 2.19 Å; hydrogen bond O18-H···N23 2.20 Å,8.4
3,C1-O2-C3-O4 -1°; O2-C3-C5-N6 -71°; N6-C7-C8-N9 -176°; C8-N9-O10-H30 178°; N6-C7-N11-C12 -63°,8.8
4,C1-O2-C3-O4 -4°; O2-C3-C5-N6 30°; N6-C7-C8-N9 60°; C8-N9-O10-H30 -179°; N6-C7-N11-C12 -178°; hydrogen bond N6-H···O10 2.26 Å,21.4

CCOCCC1CCN(COc2ccc(O)cc2)CC1:

conformer,shape,energy above the lowest (kJ/mol)
1,C1-C2-O3-C4 -180°; C2-O3-C4-C5 -179°; O3-C4-C5-C6 -54°; C4-C5-C6-C7 -57°; C8-N9-C10-O11 -64°; C5 on C6 axial; C10 on N9 equatorial,0.0
2,C1-C2-O3-C4 -179°; C2-O3-C4-C5 172°; O3-C4-C5-C6 -61°; C4-C5-C6-C7 80°; C8-N9-C10-O11 -69°; C5 on C6 equatorial; C10 on N9 axial,2.9
3,C1-C2-O3-C4 180°; C2-O3-C4-C5 -84°; O3-C4-C5-C6 176°; C4-C5-C6-C7 57°; C8-N9-C10-O11 -68°; C5 on C6 equatorial; C10 on N9 axial,6.2
4,C1-C2-O3-C4 74°; C2-O3-C4-C5 174°; O3-C4-C5-C6 -83°; C4-C5-C6-C7 -180°; C8-N9-C10-O11 66°; C5 on C6 axial; C10 on N9 equatorial,7.0
5,C1-C2-O3-C4 70°; C2-O3-C4-C5 169°; O3-C4-C5-C6 -59°; C4-C5-C6-C7 -61°; C8-N9-C10-O11 69°; C5 on C6 equatorial; C10 on N9 axial,8.0

C#C[C@@H]1[C@@H](C)OCO[C@@]1(C=O)[N+](=O)[O-]:

conformer,shape,energy above the lowest (kJ/mol)
1,O8-C9-C10-O11 -105°; O8-C9-N12-O13 43°; C2 on C3 equatorial; C5 on C4 equatorial; C10 on C9 axial; N12 on C9 equatorial,0.0
2,O8-C9-C10-O11 -4°; O8-C9-N12-O13 -8°,6.8
3,O8-C9-C10-O11 -167°; O8-C9-N12-O13 159°,7.2
4,O8-C9-C10-O11 -121°; O8-C9-N12-O13 53°,11.5
5,O8-C9-C10-O11 115°; O8-C9-N12-O13 165°,18.1

C#C[C@@H]1[C@H](C)OCO[C@]1(C=O)[N+](=O)[O-]:

conformer,shape,energy above the lowest (kJ/mol)
1,O8-C9-C10-O11 117°; O8-C9-N12-O13 -13°; C2 on C3 axial; C5 on C4 equatorial; C10 on C9 axial; N12 on C9 equatorial,0.0
2,O8-C9-C10-O11 122°; O8-C9-N12-O13 158°,2.8
3,O8-C9-C10-O11 10°; O8-C9-N12-O13 -180°; C2 on C3 axial; C5 on C4 equatorial; C10 on C9 axial; N12 on C9 equatorial,5.4
4,O8-C9-C10-O11 99°; O8-C9-N12-O13 -27°,18.4